## Computed electron affinities of radicals (gas phase, 298.15 K, from a machine-learned potential, ±0.8 kcal/mol)

radical: anion | electron affinity (kcal/mol)
- O=S(=O)([N]C(F)(F)NS(=O)(=O)C12CCCC1NCC2)c1nnon1: O=S(=O)([N-]C(F)(F)NS(=O)(=O)C12CCCC1NCC2)c1nnon1 | 124.2
- O=S(=O)(NC(F)(F)[N]S(=O)(=O)C12CCCC1NCC2)c1nnon1: O=S(=O)(NC(F)(F)[N-]S(=O)(=O)C12CCCC1NCC2)c1nnon1 | 114.5